Bond dissociation enthalpy by substituent (computed, gas phase, 298.15 K, machine-learned potential, ±2 kJ/mol)

| substituent | molecule | product | bond dissociation enthalpy (kJ/mol) |
| --- | --- | --- | --- |
| tert-butyl | CCCC(=O)c1cccc(C(C)(C)C)c1 | CCCC(=O)c1c[c]cc(C(C)(C)C)c1 + [H] | 470.7 |
| phenyl | CCCC(=O)c1cccc(-c2ccccc2)c1 | CCCC(=O)c1c[c]cc(-c2ccccc2)c1 + [H] | 471.3 |
| ethyl | CCCC(=O)c1cccc(CC)c1 | CCCC(=O)c1c[c]cc(CC)c1 + [H] | 471.3 |
| cyano | CCCC(=O)c1cccc(C#N)c1 | CCCC(=O)c1c[c]cc(C#N)c1 + [H] | 474.4 |
| methyl | CCCC(=O)c1cccc(C)c1 | CCCC(=O)c1c[c]cc(C)c1 + [H] | 471.3 |
| formyl | CCCC(=O)c1cccc(C=O)c1 | CCCC(=O)c1c[c]cc(C=O)c1 + [H] | 473.1 |
| methylthio | CCCC(=O)c1cccc(SC)c1 | CCCC(=O)c1c[c]cc(SC)c1 + [H] | 471.9 |
| trifluoromethyl | CCCC(=O)c1cccc(C(F)(F)F)c1 | CCCC(=O)c1c[c]cc(C(F)(F)F)c1 + [H] | 474.1 |

| substituent | molecule | product | bond dissociation enthalpy (kJ/mol) |
| --- | --- | --- | --- |
| benzyl | Clc1ccc(Cc2ccccc2)cn1 | Clc1c[c]c(Cc2ccccc2)cn1 + [H] | 472.1 |
| formyl | O=Cc1ccc(Cl)nc1 | O=Cc1[c]cc(Cl)nc1 + [H] | 476.6 |
| bromo | Clc1ccc(Br)cn1 | Clc1c[c]c(Br)cn1 + [H] | 476.8 |
| nitro | O=[N+]([O-])c1ccc(Cl)nc1 | O=[N+]([O-])c1[c]cc(Cl)nc1 + [H] | 484.5 |
| ethynyl | C#Cc1ccc(Cl)nc1 | C#Cc1[c]cc(Cl)nc1 + [H] | 476.5 |
| methoxy | COc1ccc(Cl)nc1 | COc1[c]cc(Cl)nc1 + [H] | 472.2 |
| cyano | N#Cc1ccc(Cl)nc1 | N#Cc1[c]cc(Cl)nc1 + [H] | 479.0 |
| H | Clc1ccccn1 | Clc1c[c]ccn1 + [H] | 470.9 |

| substituent | molecule | product | bond dissociation enthalpy (kJ/mol) |
| --- | --- | --- | --- |
| acetamido | C#CCC(C)CNC(C)=O | C#CC[C](C)CNC(C)=O + [H] | 415.2 |
| methoxy | C#CCC(C)COC | C#CC[C](C)COC + [H] | 414.9 |
| benzyl | C#CCC(C)CCc1ccccc1 | C#CC[C](C)CCc1ccccc1 + [H] | 406.7 |
| trifluoromethyl | C#CCC(C)CC(F)(F)F | C#CC[C](C)CC(F)(F)F + [H] | 407.5 |
| fluoro | C#CCC(C)CF | C#CC[C](C)CF + [H] | 414.1 |
| vinyl | C#CCC(C)CC=C | C#CC[C](C)CC=C + [H] | 411.7 |
| hydroxymethyl | C#CCC(C)CCO | C#CC[C](C)CCO + [H] | 406.3 |
| dimethylamino | C#CCC(C)CN(C)C | C#CC[C](C)CN(C)C + [H] | 408.1 |